Proton affinity by substituent, computed (isolated molecules, 298.15 K, ±0.02 eV)

| substituent | molecule | product | proton affinity (eV) |
| --- | --- | --- | --- |
| H | CNS(=O)(=O)C[N+](=O)[O-] | CNS(=O)(=[OH+])C[N+](=O)[O-] | 7.913 |
| isopropyl | CC(C)CNS(=O)(=O)C[N+](=O)[O-] | CC(C)CNS(=O)(=[OH+])C[N+](=O)[O-] | 8.074 |
| methyl | CCNS(=O)(=O)C[N+](=O)[O-] | CCNS(=O)(=[OH+])C[N+](=O)[O-] | 7.997 |
| nitro | O=[N+]([O-])CNS(=O)(=O)C[N+](=O)[O-] | O=[N+]([O-])CNS(=O)(=[OH+])C[N+](=O)[O-] | 7.688 |
| bromo | O=[N+]([O-])CS(=O)(=O)NCBr | O=[N+]([O-])CS(=O)(=[OH+])NCBr | 7.724 |